Computed geometry (isolated molecules, Å, at the energy minimum)

19
C6H11NO
C -0.0066 -0.9640 1.7477
H 1.6922 0.1057 2.6963
C 0.9384 0.8816 0.1692
H -0.9202 1.0033 1.3336
H -0.9378 -0.6908 -0.5699
C 0.6155 0.0953 2.6151
N -0.5973 -0.2122 -1.3823
H 0.6594 -1.6549 1.2507
O 0.8826 1.2775 -2.1937
H 1.2073 1.9346 0.2453
C 0.0227 0.4738 1.2911
C 0.4089 0.6806 -1.2404
H 0.0878 0.3862 3.5097
H -0.3648 -0.8911 -3.3514
C -1.1393 -0.5056 -2.6911
H -1.9267 -1.2461 -2.5867
H -0.9472 -1.3866 2.0681
H 1.8731 0.3186 0.2354
H -1.5481 0.3941 -3.1465

Structure: CNC(=O)CC1CC1

17
C4H10N2O
N -0.9304 0.4729 0.4348
H 2.0176 -1.2736 -1.5339
H 0.2730 -1.1039 -1.6807
H -2.8328 0.1458 1.2108
C 1.0129 -0.9929 0.3333
N 1.2389 0.7182 -1.4307
H 1.8187 -0.4868 0.8731
O -0.7432 -1.1964 1.9468
H 1.2847 0.8869 -2.4263
H -2.6267 1.6519 0.2958
C 1.1508 -0.7223 -1.1588
H -0.4414 0.9774 -0.2916
C -2.1599 0.9744 1.0053
H -1.9841 1.5026 1.9427
H 2.0935 1.0897 -1.0346
H 1.1288 -2.0567 0.5302
C -0.3006 -0.5874 0.9838

Structure: CNC(=O)CCN

19
C5H11NO2
C 0.0433 -2.5667 0.9748
N -0.5255 1.2869 0.3050
H -0.3873 0.4816 0.8920
C -1.4096 2.3599 0.7025
H 0.0150 -2.6363 2.0579
H -0.3311 -1.2647 -1.2140
H 1.3269 -1.8885 -1.1728
O 0.5640 -1.2972 0.6442
H 1.4489 0.3173 -2.1267
C 1.1978 0.2540 -1.0700
H 2.1187 0.4103 -0.5051
H -0.8526 3.2243 1.0630
H -0.9671 -2.6923 0.5754
C 0.6574 -1.1264 -0.7605
H 0.6793 -3.3628 0.5786
H -2.0646 2.0011 1.4912
C 0.2613 1.4157 -0.7863
H -2.0083 2.6794 -0.1467
O 0.2334 2.4044 -1.5025

Structure: CNC(=O)CCOC

24
C5H12NO5P
N -2.1450 0.2184 -0.1163
O 2.3463 0.5467 -0.7710
C -1.8565 1.5288 -0.0510
H -1.3968 -0.4345 -0.3148
H 3.7601 -0.9100 -1.1983
H -4.1320 0.3414 0.4816
H -0.0182 1.9838 -1.0603
H 0.5424 -1.1326 2.7020
H -3.9204 -0.0330 -1.2263
H 3.6698 0.4773 -2.3066
H 2.0175 -2.1209 2.7965
O 0.3732 -1.0831 -0.7066
H 2.4139 -0.7883 -2.3617
H -0.3127 2.8882 0.4340
O 0.4580 1.0310 0.7299
H -3.5774 -1.2732 -0.0043
C -3.5224 -0.2118 -0.2273
H 0.7915 -2.4724 1.5505
P 1.2204 -0.1605 0.0546
C 3.0928 -0.2299 -1.7226
C 1.2790 -1.6921 2.1295
C -0.3823 1.9129 -0.0339
O -2.6941 2.4178 -0.0319
O 1.9931 -0.8041 1.2544

Structure: CNC(=O)COP(=O)(OC)OC

15
C3H6N2O4
H -1.1263 2.0416 -0.6446
H -0.9134 -0.9047 0.1479
O -0.7961 0.4102 -1.7305
C 0.0562 -1.1112 2.0421
N -0.2772 -0.4659 0.7883
C -0.2823 1.3745 -0.8038
O 0.8263 1.4496 1.2896
H -0.5011 -0.6797 2.8722
O -0.2183 -1.2261 -3.0440
H 1.1166 -0.9833 2.2408
C 0.1503 0.7850 0.5278
O 1.3637 -0.0823 -2.0832
H 0.5483 1.9291 -1.2271
H -0.1721 -2.1694 1.9636
N 0.2254 -0.3675 -2.3390

Structure: CNC(=O)CO[N+](=O)[O-]